Calculated acidities of NC(=O)c1cccc(C(=O)CS)c1 (isolated molecules, 298.15 K, ±0.6 kcal/mol)

ion formed: atom | deprotonation enthalpy (kcal/mol)
NC(=O)c1cccc(C(=O)C[S-])c1: S | 333.3
NC(=O)c1cccc(C(=O)[CH-]S)c1: C | 342.8
[NH-]C(=O)c1cccc(C(=O)CS)c1: N | 347.2